Reaction thermochemistry, calculated (isolated molecules, 298.15 K, ±0.03 eV):

| reaction | type | ΔH (eV) | Gibbs energy of reaction (eV) |
| --- | --- | --- | --- |
| C#CCc1ccno1 + C -> C#C + CCc1ccno1 | exchange of groups with methane | 0.218 | 0.215 |
| C#CCc1ccno1 + ClCl -> C#CCc1cc(Cl)no1 + Cl | chlorination of the aromatic ring | -1.140 | -1.121 |
| N#Cc1ccc(C(N)CCN)cc1 + ClCl -> N#Cc1ccc(C(N)CCN)c(Cl)c1 + Cl | chlorination of the aromatic ring | -1.225 | -1.186 |
| N#Cc1ccc(C(N)CCN)cc1 + ClCl -> N#Cc1ccc(C(N)CCN)cc1Cl + Cl | chlorination of the aromatic ring | -1.161 | -1.112 |
| NCOC(=O)C(N)CN + ClCl -> NCC(N)C(=O)OC(N)Cl + Cl | chlorination of a saturated carbon | -1.311 | -1.289 |
| NCOC(=O)C(N)CN + C -> CC(N)C(=O)OCN + CN | exchange of groups with methane | 0.216 | 0.125 |
| FC(F)(F)C1CC(Cl)CO1 + O -> OC1COC(C(F)(F)F)C1 + Cl | exchange of chlorine for hydroxyl | 0.172 | 0.203 |
| FC(F)(F)C1CC(Cl)CO1 + ClCl -> FC(F)(F)C1CC(Cl)(Cl)CO1 + Cl | chlorination of a saturated carbon | -1.146 | -1.111 |
| O=C(NCCc1ccccc1)OCC1CC1 + [H][H] -> CCCCOC(=O)NCCc1ccccc1 | opening of the three-membered ring with hydrogen | -1.582 | -1.232 |
| O=C(NCCc1ccccc1)OCC1CC1 + C -> CCc1ccccc1 + CNC(=O)OCC1CC1 | exchange of groups with methane | 0.290 | 0.097 |
| CSc1nccc(NC(C)=O)n1 + C -> CC + CSc1nccc(NC=O)n1 | exchange of groups with methane | 0.400 | 0.397 |
| CSc1nccc(NC(C)=O)n1 + OO -> CC(=O)Nc1ccnc(S(C)=O)n1 + O | oxidation of the sulfur atom with hydrogen peroxide | -1.916 | -1.857 |